Conformers, calculated (isolated molecules, atoms numbered as in the SMILES, hydrogens last, ±0.004 eV)

**C(=C/[C@@H]1C[C@H]1c1ccco1)/C1CCC1**

conformer  shape                                                     ΔE (eV)
1          C1-C2-C3-C4 -151°; C4-C5-C6-C7 89°; C2-C1-C11-C12 -129°   0.000
2          C1-C2-C3-C4 -152°; C4-C5-C6-C7 -148°; C2-C1-C11-C12 135°  0.013
3          C1-C2-C3-C4 126°; C4-C5-C6-C7 91°; C2-C1-C11-C12 -123°    0.034
4          C1-C2-C3-C4 137°; C4-C5-C6-C7 -152°; C2-C1-C11-C12 178°   0.048
5          C1-C2-C3-C4 -53°; C4-C5-C6-C7 87°; C2-C1-C11-C12 123°     0.060

**CC(C)c1nnc(Sc2ccc(NCc3ncco3)cc2)o1**

conformer  shape                                                                                              ΔE (eV)
1          C1-C2-C4-N5 118°; N6-C7-S8-C9 -1°; C7-S8-C9-C10 83°; C11-C12-N13-C14 -20°; C12-N13-C14-C15 -164°   0.000
2          C1-C2-C4-N5 118°; N6-C7-S8-C9 0°; C7-S8-C9-C10 -94°; C11-C12-N13-C14 -17°; C12-N13-C14-C15 -164°   0.011
3          C1-C2-C4-N5 -115°; N6-C7-S8-C9 144°; C7-S8-C9-C10 104°; C11-C12-N13-C14 18°; C12-N13-C14-C15 162°  0.023
4          C1-C2-C4-N5 119°; N6-C7-S8-C9 2°; C7-S8-C9-C10 102°; C11-C12-N13-C14 18°; C12-N13-C14-C15 59°      0.030
5          C1-C2-C4-N5 -118°; N6-C7-S8-C9 140°; C7-S8-C9-C10 105°; C11-C12-N13-C14 17°; C12-N13-C14-C15 60°   0.042

**N#CCOC(=O)OCc1cccs1**

conformer  shape                                                                                     ΔE (eV)
1          C2-C3-O4-C5 76°; C3-O4-C5-O6 2°; O4-C5-O7-C8 175°; C5-O7-C8-C9 -82°; O7-C8-C9-C10 89°     0.000
2          C2-C3-O4-C5 77°; C3-O4-C5-O6 1°; O4-C5-O7-C8 -178°; C5-O7-C8-C9 84°; O7-C8-C9-C10 100°    0.004
3          C2-C3-O4-C5 -178°; C3-O4-C5-O6 0°; O4-C5-O7-C8 -176°; C5-O7-C8-C9 81°; O7-C8-C9-C10 -93°  0.016
4          C2-C3-O4-C5 179°; C3-O4-C5-O6 -1°; O4-C5-O7-C8 -178°; C5-O7-C8-C9 85°; O7-C8-C9-C10 100°  0.021
5          C2-C3-O4-C5 78°; C3-O4-C5-O6 2°; O4-C5-O7-C8 180°; C5-O7-C8-C9 178°; O7-C8-C9-C10 102°    0.043

**CC/C=N/Cc1ccc(C)cc1**

conformer  shape                                                   ΔE (eV)
1          C1-C2-C3-N4 1°; C3-N4-C5-C6 121°; N4-C5-C6-C7 -131°     0.000
2          C1-C2-C3-N4 0°; C3-N4-C5-C6 -123°; N4-C5-C6-C7 145°     0.002
3          C1-C2-C3-N4 118°; C3-N4-C5-C6 119°; N4-C5-C6-C7 54°     0.017
4          C1-C2-C3-N4 -118°; C3-N4-C5-C6 -117°; N4-C5-C6-C7 -59°  0.019
5          C1-C2-C3-N4 119°; C3-N4-C5-C6 -122°; N4-C5-C6-C7 140°   0.021

**FC[C@@H]1CCC=C[C@@H]1c1ccncc1**

conformer  shape                                 ΔE (eV)
1          F1-C2-C3-C4 -177°; C7-C8-C9-C10 145°  0.000
2          F1-C2-C3-C4 -65°; C7-C8-C9-C10 -40°   0.041
3          F1-C2-C3-C4 -52°; C7-C8-C9-C10 153°   0.065
4          F1-C2-C3-C4 50°; C7-C8-C9-C10 139°    0.115
5          F1-C2-C3-C4 67°; C7-C8-C9-C10 146°    0.125

**FC[C@@H]1CCC=C[C@H]1c1ccncc1**

conformer  shape                                  ΔE (eV)
1          F1-C2-C3-C4 63°; C7-C8-C9-C10 48°      0.000
2          F1-C2-C3-C4 -173°; C7-C8-C9-C10 -153°  0.039
3          F1-C2-C3-C4 -176°; C7-C8-C9-C10 58°    0.100
4          F1-C2-C3-C4 71°; C7-C8-C9-C10 33°      0.140